## Enthalpies of homolysis of Cc1ncc(N)cn1 (computed, isolated molecules, 298.15 K, from a machine-learned potential, ±0.02 eV)

bond	radicals formed	enthalpy of homolysis (eV)
C-C	methyl radical, [CH3] + Nc1cn[c]nc1	4.468
C-N	Cc1nc[c]cn1 + amino radical, [NH2]	4.538
C-H	[CH2]c1ncc(N)cn1 + hydrogen atom, [H]	3.940
C-H	Cc1n[c]c(N)cn1 + hydrogen atom, [H]	4.558
N-H	Cc1ncc([NH])cn1 + hydrogen atom, [H]	3.950